Enthalpies of isomers of C12H15BBrN7O3 (calculated, isolated molecules, 298.15 K, machine-learned potential, ±0.3 kcal/mol)

isomer	relative enthalpy (kcal/mol)
CC(C)(C/N=N/c1ncc(B(O)O)cn1)[C@H](Br)Oc1ncncn1	0.0
CC(C)(C/N=N\c1ncc(B(O)O)cn1)[C@H](Br)Oc1ncncn1	3.1